Relaxed molecules: calculated positions (Å); atoms in the order of the SMILES, hydrogens last

15
C4H7ClO3
C -1.018 1.693 -0.461
O -0.675 0.370 -0.861
C 0.311 -0.246 -0.062
O 1.412 0.558 0.153
C -0.341 -0.596 1.278
O -0.004 -0.059 2.303
C 0.689 -1.487 -0.846
Cl 1.671 -2.579 0.156
H -1.792 2.018 -1.149
H -1.408 1.718 0.559
H -0.157 2.354 -0.534
H 1.414 0.787 1.093
H -1.173 -1.315 1.235
H 1.273 -1.192 -1.711
H -0.202 -2.023 -1.154

Bonds of each atom but hydrogen, with their lengths:
C1: O2 1.424, H9 1.085, H10 1.092, H11 1.088
O2: C1 1.424, C3 1.411
C3: O2 1.411, O4 1.380, C5 1.531, C7 1.516
O4: C3 1.380, H12 0.967
C5: C3 1.531, O6 1.205, H13 1.100
O6: C5 1.205
C7: C3 1.516, Cl8 1.778, H14 1.085, H15 1.084
Cl8: C7 1.778

Double bond: C5=O6

SMILES: CO[C@@](O)(C=O)CCl


18
C6H10ClN
C 0.845 -2.078 1.661
C 0.313 -1.762 0.481
C 1.015 -0.937 -0.553
C 0.551 0.504 -0.607
N 0.394 1.279 0.633
C -0.790 0.922 -0.167
C -1.466 2.089 -0.811
Cl -2.359 1.561 -2.270
H 0.301 -2.664 2.388
H 1.850 -1.769 1.922
H -0.691 -2.096 0.248
H 2.089 -0.942 -0.354
H 0.868 -1.376 -1.542
H 1.002 1.083 -1.405
H 0.451 0.643 1.424
H -1.450 0.161 0.229
H -0.734 2.826 -1.122
H -2.192 2.555 -0.150

Bonds of each atom but hydrogen, with their lengths:
C1: C2 1.332, H9 1.081, H10 1.083
C2: C1 1.332, C3 1.498, H11 1.083
C3: C2 1.498, C4 1.515, H12 1.092, H13 1.092
C4: C3 1.515, N5 1.471, C6 1.472, H14 1.084
N5: C4 1.471, C6 1.473, H15 1.017
C6: C4 1.472, N5 1.473, C7 1.495, H16 1.082
C7: C6 1.495, Cl8 1.790, H17 1.084, H18 1.087
Cl8: C7 1.790

Double bond: C1=C2

SMILES: C=CC[C@@H]1N[C@H]1CCl


23
C8H12NOP
C 1.468 1.873 -2.434
P -0.332 1.661 -2.127
C -0.731 0.363 -3.355
C -0.238 0.698 -0.602
C -0.817 -0.491 -0.369
C -0.791 -1.190 0.931
O -1.328 -2.276 1.053
C -0.081 -0.542 2.104
C -0.179 -1.416 3.349
C 0.517 -0.800 4.476
N 1.078 -0.291 5.351
H 1.992 0.919 -2.475
H 1.900 2.488 -1.645
H 1.603 2.399 -3.378
H -0.614 0.791 -4.350
H -0.081 -0.507 -3.260
H -1.770 0.054 -3.249
H 0.281 1.198 0.210
H -1.354 -1.027 -1.142
H 0.963 -0.369 1.840
H -0.519 0.440 2.291
H -1.220 -1.578 3.619
H 0.252 -2.398 3.158

Bonds of each atom but hydrogen, with their lengths:
C1: P2 1.838, H12 1.089, H13 1.090, H14 1.089
P2: C1 1.838, C3 1.831, C4 1.806
C3: P2 1.831, H15 1.089, H16 1.090, H17 1.089
C4: P2 1.806, C5 1.343, H18 1.086
C5: C4 1.343, C6 1.476, H19 1.083
C6: C5 1.476, O7 1.218, C8 1.517
O7: C6 1.218
C8: C6 1.517, C9 1.524, H20 1.091, H21 1.091
C9: C8 1.524, C10 1.461, H22 1.088, H23 1.089
C10: C9 1.461, N11 1.157
N11: C10 1.157

Double bonds: C4=C5, C6=O7
Triple bond: C10#N11

SMILES: CP(C)/C=C/C(=O)CCC#N


23
C8H11NO2S
C 0.464 -2.537 1.427
C -0.459 -1.919 0.690
C -0.715 -0.450 0.757
S -0.328 0.364 -0.838
C 1.377 0.011 -0.954
C 2.289 0.632 -1.716
C 2.136 1.793 -2.629
N 1.025 2.566 -2.499
O 2.991 2.021 -3.470
C -2.167 -0.162 1.029
C -2.635 0.044 2.397
O -2.470 1.147 1.499
H 1.082 -1.990 2.127
H 0.621 -3.603 1.352
H -1.062 -2.478 -0.015
H -0.111 0.019 1.534
H 1.686 -0.849 -0.371
H 3.292 0.228 -1.729
H 0.996 3.402 -3.052
H 0.429 2.497 -1.693
H -2.866 -0.547 0.293
H -1.916 0.005 3.206
H -3.659 -0.189 2.652

Bonds of each atom but hydrogen, with their lengths:
C1: C2 1.333, H13 1.082, H14 1.080
C2: C1 1.333, C3 1.493, H15 1.083
C3: C2 1.493, S4 1.832, C10 1.505, H16 1.090
S4: C3 1.832, C5 1.745
C5: S4 1.745, C6 1.341, H17 1.084
C6: C5 1.341, C7 1.485, H18 1.081
C7: C6 1.485, N8 1.360, O9 1.221
N8: C7 1.360, H19 1.003, H20 1.005
O9: C7 1.221
C10: C3 1.505, C11 1.460, O12 1.423, H21 1.086
C11: C10 1.460, O12 1.432, H22 1.083, H23 1.081
O12: C10 1.423, C11 1.432

Double bonds: C1=C2, C5=C6, C7=O9

SMILES: C=C[C@@H](S/C=C\C(N)=O)[C@H]1CO1


28
C12H15N
C 3.006 0.761 -0.116
N 2.018 0.358 -1.105
C 0.786 0.610 -0.906
C 0.197 1.312 0.296
C -0.600 0.366 1.165
C -1.832 0.750 1.693
C -2.551 -0.110 2.517
C -2.047 -1.368 2.821
C -0.822 -1.763 2.294
C -0.105 -0.903 1.470
C -0.209 0.178 -1.922
C 0.174 0.240 -3.383
C 0.047 -1.084 -2.708
H 2.723 0.494 0.905
H 3.947 0.269 -0.346
H 3.176 1.839 -0.152
H -0.463 2.106 -0.061
H 0.979 1.788 0.886
H -2.229 1.729 1.457
H -3.505 0.204 2.917
H -2.606 -2.038 3.458
H -0.426 -2.743 2.519
H 0.839 -1.223 1.048
H -1.239 0.394 -1.676
H 1.174 0.596 -3.579
H -0.591 0.536 -4.085
H -0.804 -1.703 -2.942
H 0.966 -1.596 -2.463

Bonds of each atom but hydrogen, with their lengths:
C1: N2 1.455, H14 1.093, H15 1.086, H16 1.092
N2: C1 1.455, C3 1.273
C3: N2 1.273, C4 1.511, C11 1.486
C4: C3 1.511, C5 1.512, H17 1.092, H18 1.089
C5: C4 1.512, C6 1.394, C10 1.396
C6: C5 1.394, C7 1.391, H19 1.082
C7: C6 1.391, C8 1.389, H20 1.081
C8: C7 1.389, C9 1.391, H21 1.080
C9: C8 1.391, C10 1.390, H22 1.081
C10: C5 1.396, C9 1.390, H23 1.082
C11: C3 1.486, C12 1.512, C13 1.509, H24 1.081
C12: C11 1.512, C13 1.492, H25 1.079, H26 1.080
C13: C11 1.509, C12 1.492, H27 1.078, H28 1.080

Double bond: N2=C3
Aromatic bonds: C5:C6, C5:C10, C6:C7, C7:C8, C8:C9, C9:C10

SMILES: C/N=C(\Cc1ccccc1)C1CC1


17
C6H7ClO3
O -1.696 1.906 -0.088
C -1.558 1.662 -1.246
Cl -2.367 2.662 -2.477
C -0.770 0.576 -1.844
C -0.288 -0.444 -1.123
C -0.415 -0.668 0.351
O -0.232 -2.049 0.572
C 0.633 0.135 1.101
C 1.981 -0.389 1.288
O 1.011 -0.446 2.349
H -0.620 0.616 -2.912
H 0.268 -1.220 -1.637
H -1.397 -0.343 0.701
H -0.045 -2.145 1.514
H 0.465 1.203 1.125
H 2.797 0.298 1.464
H 2.235 -1.351 0.863

Bonds of each atom but hydrogen, with their lengths:
O1: C2 1.191
C2: O1 1.191, Cl3 1.780, C4 1.469
Cl3: C2 1.780
C4: C2 1.469, C5 1.339, H11 1.079
C5: C4 1.339, C6 1.496, H12 1.084
C6: C5 1.496, O7 1.410, C8 1.518, H13 1.092
O7: C6 1.410, H14 0.965
C8: C6 1.518, C9 1.458, O10 1.428, H15 1.081
C9: C8 1.458, O10 1.439, H16 1.081, H17 1.082
O10: C8 1.428, C9 1.439

Double bonds: O1=C2, C4=C5

SMILES: O=C(Cl)/C=C\[C@@H](O)[C@@H]1CO1